Relaxed molecules, calculated positions (Å). Atoms in the order of the SMILES, hydrogens last

## COO[C@@H]1CCC[C@H]1N(C)C

Angles: C1–O2–O3 104°, O2–O3–C4 105°, O3–C4–C5 112°, O3–C4–C8 105°, C5–C4–C8 107°, C4–C5–C6 104°, C5–C6–C7 102°, C6–C7–C8 103°, C4–C8–C7 105°, C4–C8–N9 112°, C7–C8–N9 114°, C8–N9–C10 110°, C8–N9–C11 111°, C10–N9–C11 109°

Positions:
C1 -2.034 -1.226 3.030
O2 -2.176 -0.800 1.694
O3 -0.885 -0.202 1.367
C4 -0.691 -0.458 -0.020
C5 -0.379 -1.927 -0.305
C6 1.146 -1.987 -0.346
C7 1.498 -0.685 -1.060
C8 0.571 0.342 -0.403
N9 0.261 1.489 -1.246
C10 -0.549 2.452 -0.513
C11 1.478 2.144 -1.697
H12 -3.007 -1.628 3.303
H13 -1.783 -0.388 3.680
H14 -1.270 -2.000 3.114
H15 -1.565 -0.105 -0.565
H16 -0.842 -2.577 0.434
H17 -0.781 -2.194 -1.283
H18 1.531 -2.871 -0.852
H19 1.551 -1.977 0.667
H20 1.244 -0.763 -2.120
H21 2.550 -0.416 -0.978
H22 1.037 0.677 0.541
H23 -0.017 2.852 0.365
H24 -1.470 1.993 -0.165
H25 -0.801 3.282 -1.172
H26 2.063 1.476 -2.323
H27 2.107 2.477 -0.856
H28 1.211 3.019 -2.289

## C=C[C@@H](OC/C=C/F)B(O)O

Double bonds: C1=C2, C6=C7

Angles: C1–C2–C3 124°, C2–C3–O4 112°, C2–C3–B9 112°, O4–C3–B9 107°, C3–O4–C5 113°, O4–C5–C6 109°, C5–C6–C7 121°, C6–C7–F8 122°, C3–B9–O10 122°, C3–B9–O11 120°, O10–B9–O11 118°

C3 [C@@H]: H15, O4, B9 clockwise seen from C2
C6=C7 E: C5 and F8 on opposite sides

Positions:
C1 -0.140 -1.739 -2.210
C2 -0.239 -1.435 -0.916
C3 0.791 -0.655 -0.156
O4 0.210 0.335 0.692
C5 -0.392 1.398 -0.032
C6 -0.887 2.413 0.937
C7 -2.176 2.697 1.027
F8 -2.640 3.619 1.881
B9 1.689 -1.594 0.778
O10 2.202 -2.767 0.329
O11 1.974 -1.210 2.041
H12 0.679 -1.365 -2.813
H13 -0.869 -2.369 -2.700
H14 -1.072 -1.809 -0.331
H15 1.460 -0.166 -0.882
H16 -1.214 1.024 -0.649
H17 0.355 1.837 -0.703
H18 -0.177 2.918 1.578
H19 -2.961 2.241 0.442
H20 1.889 -2.986 -0.550
H21 1.515 -0.387 2.234

## C=C(C)[C@@H](Cl)CCC(F)F

Double bond: C1=C2

Angles: C1–C2–C3 123°, C1–C2–C4 119°, C3–C2–C4 118°, C2–C4–Cl5 109°, C2–C4–C6 114°, Cl5–C4–C6 108°, C4–C6–C7 111°, C6–C7–C8 112°, C7–C8–F9 110°, C7–C8–F10 110°, F9–C8–F10 107°

C4 [C@@H]: H16, Cl5, C6 clockwise seen from C2

Positions:
C1 1.951 0.742 1.532
C2 0.682 0.906 1.155
C3 0.175 2.171 0.534
C4 -0.291 -0.226 1.324
Cl5 -1.546 0.235 2.539
C6 -0.998 -0.633 0.041
C7 -0.005 -1.110 -1.010
C8 -0.700 -1.542 -2.269
F9 -1.331 -0.479 -2.842
F10 0.206 -1.998 -3.173
H11 2.291 -0.182 1.980
H12 2.679 1.532 1.406
H13 -0.697 2.542 1.074
H14 -0.127 2.010 -0.502
H15 0.945 2.939 0.546
H16 0.220 -1.082 1.760
H17 -1.576 0.209 -0.339
H18 -1.708 -1.426 0.278
H19 0.571 -1.959 -0.638
H20 0.702 -0.324 -1.275
H21 -1.445 -2.324 -2.120

## FC[C@@H]1O[C@H]1c1ccc(C(F)(F)F)cc1

Aromatic bonds: C6:C7, C6:C15, C7:C8, C8:C9, C9:C14, C14:C15

Angles: F1–C2–C3 111°, C2–C3–O4 117°, C2–C3–C5 123°, O4–C3–C5 59°, C3–O4–C5 62°, C3–C5–O4 59°, C3–C5–C6 121°, O4–C5–C6 117°, C5–C6–C7 120°, C5–C6–C15 121°, C7–C6–C15 120°, C6–C7–C8 120°, C7–C8–C9 120°, C8–C9–C10 121°, C8–C9–C14 120°, C10–C9–C14 119°, C9–C10–F11 112°, C9–C10–F12 112°, C9–C10–F13 112°, F11–C10–F12 107°, F11–C10–F13 107°, F12–C10–F13 107°, C9–C14–C15 120°, C6–C15–C14 120°

Positions:
F1 3.306 1.059 2.918
C2 3.668 0.807 1.610
C3 2.477 0.861 0.704
O4 1.716 2.061 0.721
C5 1.100 0.863 1.211
C6 -0.015 0.309 0.404
C7 -0.908 -0.586 0.986
C8 -1.936 -1.144 0.235
C9 -2.073 -0.796 -1.102
C10 -3.192 -1.354 -1.928
F11 -4.152 -0.443 -2.140
F12 -2.764 -1.746 -3.136
F13 -3.773 -2.409 -1.350
C14 -1.194 0.111 -1.688
C15 -0.168 0.661 -0.936
H16 4.123 -0.181 1.565
H17 4.399 1.560 1.315
H18 2.648 0.452 -0.288
H19 0.971 0.847 2.286
H20 -0.801 -0.851 2.029
H21 -2.626 -1.841 0.686
H22 -1.314 0.382 -2.727
H23 0.510 1.380 -1.375